Calculated geometry and vibrations of C=C(C)c1cc(Cc2ccccc2)on1, C13H13NO (gas phase, Å, at the energy minimum):

28
C13H13NO
H 1.157 -0.915 4.930
H 0.815 -2.883 3.468
C -1.189 -0.670 1.853
H 0.804 0.171 -0.038
C -0.530 -1.862 2.147
H -1.498 1.363 2.459
H 1.887 1.523 -4.905
C 2.436 1.050 -2.406
C 0.504 -0.846 4.071
C -0.991 0.433 2.681
O -1.977 -0.000 -1.712
C -0.150 0.347 3.785
H 0.562 0.343 -4.910
H -2.532 -1.523 0.413
C -1.286 -0.127 -0.563
C 0.967 1.222 -4.410
H 2.607 0.840 -1.360
C -2.063 -0.562 0.633
C 0.015 0.181 -0.766
H 3.286 1.360 -2.997
C 0.075 0.514 -2.153
C 1.225 0.934 -2.961
C 0.313 -1.952 3.249
H -2.871 0.151 0.803
H 0.226 2.013 -4.518
H -0.008 1.209 4.421
H -0.677 -2.723 1.507
N -1.106 0.408 -2.719

Frequencies (harmonic, cm-1): 19, 26, 49, 57, 126, 152, 185, 227, 275, 316, 332, 356, 410, 467, 498, 500, 575, 614, 625, 631, 651, 709, 719, 777, 792, 809, 836, 860, 917, 931, 936, 944, 957, 988, 1007, 1008, 1019, 1024, 1026, 1050, 1073, 1101, 1128, 1173, 1200, 1202, 1212, 1235, 1286, 1333, 1363, 1378, 1414, 1441, 1480, 1482, 1489, 1489, 1494, 1513, 1536, 1635, 1644, 1656, 1694, 3046, 3048, 3088, 3116, 3138, 3155, 3173, 3174, 3188, 3198, 3209, 3245, 3281
Zero-point energy: 143.1 kcal/mol
Entropy at 298.15 K (vibrations below 60 cm^-1 counted as 60): 483.7 J/(mol K)
Rotational constants (GHz): 1.283, 0.305, 0.270